## Tautomers (calculated, gas phase, 298.15 K, from a machine-learned potential, ±1.9 kJ/mol)

tautomer A            tautomer B            ΔH (A to B) (kJ/mol)  ΔG (A to B) (kJ/mol)
CC(=O)CCC=C=CCF       CC(O)=CCC=C=CCF       51.0                  50.9
CC(=O)CCC=C=CCF       C=C(O)CCC=C=CCF       51.5                  56.8
CC(=O)NCC=C=CCCl      CC(O)=NCC=C=CCCl      56.2                  60.5
CC(=O)NCC=C=CCCl      C=C(O)NCC=C=CCCl      109.0                 113.4
CC(=O)OC=C=CCc1cccs1  C=C(O)OC=C=CCc1cccs1  108.5                 110.8